Geometry (computed, isolated molecules, Å, at the energy minimum)

16
C4H4F3N5
N -1.0056 1.6008 -1.3714
N -0.5844 2.7183 -0.8170
H 0.7102 -1.2846 2.6391
C 0.6266 1.5130 0.7333
H 0.1469 -1.7397 0.4098
N 1.3195 -0.9240 1.9160
C -0.6284 0.4198 -0.8984
F -1.7549 -1.6345 -0.7612
F -0.1603 -1.4761 -2.1974
C 0.2237 0.2843 0.2003
H 1.2859 1.5546 1.5856
N 0.2299 2.6731 0.2297
N 0.6566 -0.9151 0.6798
H 2.1333 -1.5173 1.8448
C -1.1617 -0.7861 -1.6305
F -2.0373 -0.4864 -2.5625
SMILES: NNc1cnnnc1C(F)(F)F